Computed heats of reaction (isolated molecules, 298.15 K, from a machine-learned potential, ±0.7 kcal/mol)

| reaction | reaction enthalpy (kcal/mol) |
| --- | --- |
| O=C(CF)COc1ccccc1 + CN = CN=C(CF)COc1ccccc1 + O | -2.2 |
| O=C(CF)COc1ccccc1 + C = CCOc1ccccc1 + O=CCF | 5.7 |
| O=C(CF)Cc1ccccc1 + CO = COC(O)(CF)Cc1ccccc1 | -10.8 |
| O=C(CF)Cc1ccccc1 + CN = CN=C(CF)Cc1ccccc1 + O | -1.2 |
| O=C(CF)c1ccccc1 + ClCl = O=C(c1ccccc1)C(F)Cl + Cl | -29.1 |
| O=C(CF)c1ccccc1 + C = CC(=O)c1ccccc1 + CF | 0.4 |
| O=C(CO)CBr + ClCl = O=C(CBr)C(O)Cl + Cl | -31.6 |
| O=C(CO)CBr + O = OCC(O)(O)CBr | -8.8 |